A relaxed molecule: calculated positions (Å); atoms in the order of the SMILES, hydrogens last

**Br/C=C/C=C\C=C/c1cccs1**

Angles: Br1–C2–C3 123°, C2–C3–C4 121°, C3–C4–C5 126°, C4–C5–C6 125°, C5–C6–C7 128°, C6–C7–C8 131°, C7–C8–C9 123°, C7–C8–S12 127°, C9–C8–S12 110°, C8–C9–C10 114°, C9–C10–C11 112°, C10–C11–S12 112°, C8–S12–C11 93°

{"atoms": ["Br", "C", "C", "C", "C", "C", "C", "C", "C", "C", "C", "S", "H", "H", "H", "H", "H", "H", "H", "H", "H"],
 "positions": [[-5.952, -1.14, 1.452], [-4.618, 0.114, 1.039], [-3.353, -0.238, 0.788], [-2.345, 0.751, 0.467], [-1.043, 0.5, 0.194], [-0.431, -0.807, 0.177], [0.859, -1.111, -0.09], [1.992, -0.273, -0.429], [3.255, -0.768, -0.672], [4.208, 0.231, -0.984], [3.664, 1.484, -0.974], [1.997, 1.447, -0.588], [-4.972, 1.134, 1.024], [-3.084, -1.285, 0.824], [-2.679, 1.781, 0.447], [-0.423, 1.356, -0.03], [-1.07, -1.65, 0.404], [1.125, -2.16, -0.051], [3.475, -1.824, -0.623], [5.246, 0.035, -1.204], [4.149, 2.424, -1.173]]}